## Reaction thermochemistry, computed (isolated molecules, 298.15 K, machine-learned potential, ±0.03 eV)

reaction	type	heat of reaction (eV)	Gibbs energy of reaction (eV)
O=CCC(CC(=O)O)C1CC1 + methanol, CO = COC(O)CC(CC(=O)O)C1CC1	addition of methanol to the carbonyl group	-0.435	0.173
O=C(O)CN=CCCO + chlorine, ClCl = O=C(O)CN=CC(Cl)CO + hydrogen chloride, Cl	chlorination of a saturated carbon	-1.161	-1.127
COC(=O)C(O)C=CC=O = COC(=O)C(=O)C=CC=O + hydrogen, [H][H]	loss of hydrogen from the alcohol	0.977	0.584
CCc1cc(C(C)=O)n[nH]1 + water, O = CCc1cc(C(C)(O)O)n[nH]1	hydration of the carbonyl group	-0.091	0.427
COP(OC)OCC(C)C + chlorine, ClCl = COP(OC)OCC(C)CCl + hydrogen chloride, Cl	chlorination of a saturated carbon	-1.265	-1.226